Bonds broken and formed, computed (gas phase, 298.15 K, bond dissociation enthalpies in kJ/mol, ±2 kJ/mol)

Nc1nc(=O)[nH]cc1-c1ccc(F)cc1 + CCl (chloromethane) -> C (methane) + Nc1nc(=O)[nH]cc1-c1ccc(F)c(Cl)c1; broken H-C in Nc1nc(=O)[nH]cc1-c1ccc(F)cc1 482, C-Cl in CCl (chloromethane) 350; formed H-C in C (methane) 438, C-Cl in Nc1nc(=O)[nH]cc1-c1ccc(F)c(Cl)c1 403; ΔH 832 - 841 = -9 kJ/mol

NCCOC(=O)NCS + OO (hydrogen peroxide) -> NCCOO + O=C(O)NCS; broken O-C in NCCOC(=O)NCS 420, O-O in OO (hydrogen peroxide) 210; formed O-O in NCCOO 190, C-O in O=C(O)NCS 461; ΔH 630 - 651 = -21 kJ/mol

CS(=O)(=O)N1CCN(C#N)CC1 + O (water) -> N#CO + CS(=O)(=O)N1CCNCC1; broken C-N in CS(=O)(=O)N1CCN(C#N)CC1 462, O-H in O (water) 496; formed C-O in N#CO 492, N-H in CS(=O)(=O)N1CCNCC1 404; ΔH 958 - 896 = 62 kJ/mol